Bond strengths, computed (isolated molecules, 298.15 K, some bonds left out, from a machine-learned potential, ±2 kJ/mol):

**C=CCC(=O)OCOC**

bond: radicals formed | bond dissociation enthalpy (kJ/mol)
C-H: [CH]=CCC(=O)OCOC + [H] (hydrogen atom) | 468
C-H: C=[C]CC(=O)OCOC + [H] (hydrogen atom) | 459
C-H: C=CCC(=O)O[CH]OC + [H] (hydrogen atom) | 411
C-H: [CH2]OCOC(=O)CC=C + [H] (hydrogen atom) | 408
C-C: [CH]=C (vinyl radical) + [CH2]C(=O)OCOC | 405
C-O: C=CC[C]=O + COC[O] | 404
C-O: C=CCC([O])=O + [CH2]OC | 376
C-O: [CH2]OC(=O)CC=C + C[O] (methoxy radical) | 372
C-O: C=CCC(=O)OC[O] + [CH3] (methyl radical) | 346
C-H: C=C[CH]C(=O)OCOC + [H] (hydrogen atom) | 340
C-C: [CH2]C=C (allyl radical) + COCO[C]=O | 323

**CS(=O)CCO[N+](=O)[O-]**

C-H: [CH2]S(=O)CCO[N+](=O)[O-] + [H] (hydrogen atom) | 424
C-H: CS(=O)[CH]CO[N+](=O)[O-] + [H] (hydrogen atom) | 414
C-C: [CH2]S(C)=O + [CH2]O[N+](=O)[O-] | 373
C-O: [CH2]CS(C)=O + [O][N+](=O)[O-] | 337
C-S: [CH3] (methyl radical) + O=[S]CCO[N+](=O)[O-] | 230
C-S: C[S]=O + [CH2]CO[N+](=O)[O-] | 225
N-O: CS(=O)CC[O] + O=[N+][O-] | 169

**CC(=O)Nc1cccc(CCCN)c1**

C-H: CC(=O)Nc1[c]ccc(CCCN)c1 + [H] (hydrogen atom) | 474
C-H: CC(=O)Nc1cc[c]c(CCCN)c1 + [H] (hydrogen atom) | 473
C-H: CC(=O)Nc1c[c]cc(CCCN)c1 + [H] (hydrogen atom) | 471
C-H: CC(=O)Nc1[c]c(CCCN)ccc1 + [H] (hydrogen atom) | 469
C-N: CC([NH])=O + NCCCc1c[c]ccc1 | 460
C-C: CC(=O)Nc1c[c]ccc1 + [CH2]CCN | 435
N-H: CC(=O)Nc1cccc(CCC[NH])c1 + [H] (hydrogen atom) | 418
C-H: CC(=O)Nc1cccc(C[CH]CN)c1 + [H] (hydrogen atom) | 416
C-H: [CH2]C(=O)Nc1cccc(CCCN)c1 + [H] (hydrogen atom) | 415
N-H: CC(=O)[N]c1cccc(CCCN)c1 + [H] (hydrogen atom) | 398
C-H: CC(=O)Nc1cccc(CC[CH]N)c1 + [H] (hydrogen atom) | 387
C-H: CC(=O)Nc1cccc([CH]CCN)c1 + [H] (hydrogen atom) | 374
C-C: [CH3] (methyl radical) + NCCCc1cccc(N[C]=O)c1 | 367
C-N: [CH2]CCc1cccc(NC(C)=O)c1 + [NH2] (amino radical) | 362
C-C: [CH2]Cc1cccc(NC(C)=O)c1 + [CH2]N | 350
C-N: C[C]=O (acetyl radical) + [NH]c1cccc(CCCN)c1 | 348
C-C: [CH2]c1cccc(NC(C)=O)c1 + [CH2]CN | 330